# Reaction energies (calculated, gas phase, 298.15 K, machine-learned potential, ±3 kJ/mol)

reaction: type; heat of reaction (kJ/mol); Gibbs energy of reaction (kJ/mol); log10 K
CC(=O)OC1CCC(Br)CC1 -> CC(=O)OC1CC=CCC1 + Br: reverse of the addition of hydrogen bromide to the C=C bond; 76; 28; -5.0
CC(O)(O)c1ccc(S(C)(=O)=O)[nH]1 -> CC(=O)c1ccc(S(C)(=O)=O)[nH]1 + O: reverse of the hydration of the carbonyl group; 5; -46; 8.0
CC(C)c1ccc(C(C)(C)CCl)c([N+](=O)[O-])c1 + Cl -> CC(C)c1ccc(C(C)(C)C)c([N+](=O)[O-])c1 + ClCl: reverse of the chlorination of a saturated carbon; 121; 117; -20.6
CSc1ccc(S(=O)(=O)CCl)nc1 + Cl -> CSc1ccc(S(C)(=O)=O)nc1 + ClCl: reverse of the chlorination of a saturated carbon; 98; 95; -16.6
Cc1cc(N)n[nH]1 + FC(F)F -> Nc1cc(C(F)(F)F)[nH]n1 + C: reverse of the exchange of groups with methane; -8; 2; -0.3
N#CC1C(Br)C1C(F)(F)F -> N#CC1C=C1C(F)(F)F + Br: reverse of the addition of hydrogen bromide to the C=C bond; 170; 122; -21.4